Deprotonation enthalpies, calculated (isolated molecules, 298.15 K, from a machine-learned potential, ±0.02 eV)

CCCC(O)[Si](C)(C)C:

| ion formed | atom | deprotonation enthalpy (eV) |
| --- | --- | --- |
| CCCC([O-])[Si](C)(C)C | O | 16.023 |

NC(=O)c1cocc1C(N)=O:

| ion formed | atom | deprotonation enthalpy (eV) |
| --- | --- | --- |
| [NH-]C(=O)c1cocc1C(N)=O | N | 14.741 |